# Computed enthalpies of isomers (isolated molecules, 298.15 K)

## C16H23NO2S (±1.3 kJ/mol)

isomer: ΔH relative to the lowest isomer listed (kJ/mol)
- CN(c1ccc(S(C)(=O)=O)cc1)[C@H]1C[C@@H]2CCC[C@@H]2C1: 0.0
- CN(c1ccc(S(C)(=O)=O)cc1)C1C[C@H]2CCC[C@@H]2C1: 33.8
- CN(c1ccc(S(C)(=O)=O)cc1)[C@@H]1C[C@@H]2CCC[C@@H]2C1: 4.6

## C15H18O2 (±3 kJ/mol)

- C=C[C@H](OC/C=C/c1ccc(C)cc1)C(C)=O: 52.1
- CC#CC[C@H](C)OC(=O)CCc1ccccc1: 0.0

## C6H9NO2S (±0.8 kJ/mol)

- C[S@](=O)[C@@H](C#N)C[C@@H]1CO1: 3.0
- C[S@](=O)[C@H](C#N)C[C@H]1CO1: 3.8
- C[S@](=O)[C@H](C#N)C[C@@H]1CO1: 0.0
- C[S@](=O)[C@@H](C#N)C[C@H]1CO1: 1.7

## C13H14O2 (±1 kJ/mol)

- C=C/C(O)=C\C(=O)Cc1ccc(C)cc1: 42.8
- C=C/C(O)=C/C(=O)Cc1ccc(C)cc1: 0.0